## Calculated reaction enthalpies from bond strengths (gas phase, 298.15 K, bond dissociation enthalpies in kJ/mol, ±2 kJ/mol)

CC(=O)CC(=O)OC(C)=O + hydrogen ([H][H]) → acetaldehyde (CC=O) + acetic anhydride (CC(=O)OC(C)=O): ΔH -17 kJ/mol
  broken: C-C in CC(=O)CC(=O)OC(C)=O 330, H-H in hydrogen ([H][H]) 435
  formed: C-H in acetaldehyde (CC=O) 373, C-H in acetic anhydride (CC(=O)OC(C)=O) 409